**Conformers (computed, gas phase, atoms numbered as in the SMILES, hydrogens last, machine-learned potential, ±0.1 kcal/mol)**

**CC[C@H](Cl)c1cc(O[C@H](CO)OC)sn1**

conformer: shape | ΔE (kcal/mol)
1: C1-C2-C3-Cl4 -171°; C2-C3-C5-C6 -160°; C6-C7-O8-C9 -154°; C7-O8-C9-C10 68°; O8-C9-C10-O11 60° | 0.00
2: C1-C2-C3-Cl4 64°; C2-C3-C5-C6 83°; C6-C7-O8-C9 31°; C7-O8-C9-C10 -113°; O8-C9-C10-O11 59° | 0.93
3: C1-C2-C3-Cl4 -64°; C2-C3-C5-C6 -165°; C6-C7-O8-C9 -180°; C7-O8-C9-C10 -91°; O8-C9-C10-O11 179° | 1.30
4: C1-C2-C3-Cl4 -170°; C2-C3-C5-C6 -162°; C6-C7-O8-C9 32°; C7-O8-C9-C10 -111°; O8-C9-C10-O11 61° | 1.32
5: C1-C2-C3-Cl4 -63°; C2-C3-C5-C6 -169°; C6-C7-O8-C9 -9°; C7-O8-C9-C10 -168°; O8-C9-C10-O11 -177° | 1.42

**N#CC[C@H](C=O)CCO**

1: C2-C3-C4-C5 -180°; C3-C4-C5-O6 15°; C3-C4-C7-C8 54°; C4-C7-C8-O9 56°; C7-C8-O9-H18 -175° | 0.00
2: C2-C3-C4-C5 -160°; C3-C4-C5-O6 -1°; C3-C4-C7-C8 -61°; C4-C7-C8-O9 -54°; C7-C8-O9-H18 106° | 0.05
3: C2-C3-C4-C5 -174°; C3-C4-C5-O6 -4°; C3-C4-C7-C8 -153°; C4-C7-C8-O9 -60°; C7-C8-O9-H18 -179° | 1.23
4: C2-C3-C4-C5 -62°; C3-C4-C5-O6 -134°; C3-C4-C7-C8 45°; C4-C7-C8-O9 46°; C7-C8-O9-H18 48°; hydrogen bond O9-H···O6 2.20 Å | 1.55
5: C2-C3-C4-C5 -176°; C3-C4-C5-O6 -11°; C3-C4-C7-C8 -178°; C4-C7-C8-O9 52°; C7-C8-O9-H18 69° | 1.88